**Enthalpies of isomers (calculated, gas phase, 298.15 K, machine-learned potential, ±0.3 kcal/mol)**

C5H10BrNO3S:

{"isomer": "CN(CS(C)(=O)=O)C(=O)CBr", "delta_h_relative_to_the_lowest_isomer_listed_kcal_per_mol": 0.0}
{"isomer": "CS(=O)(=O)[C@H]1CN(Br)CCO1", "delta_h_relative_to_the_lowest_isomer_listed_kcal_per_mol": 37.0}

C13H17N3O5:

{"isomer": "CC[C@]12OC[C@@](O)(C(=O)O)[C@H]1[C@H](Cn1cncn1)[C@H]2C=O", "delta_h_relative_to_the_lowest_isomer_listed_kcal_per_mol": 0.0}
{"isomer": "CC[C@]12OC[C@@](O)(C(=O)O)[C@H]1[C@@H](Cn1cncn1)[C@@H]2C=O", "delta_h_relative_to_the_lowest_isomer_listed_kcal_per_mol": 5.2}
{"isomer": "CC[C@]12OC[C@](O)(C(=O)O)[C@@H]1[C@@H](Cn1cncn1)[C@H]2C=O", "delta_h_relative_to_the_lowest_isomer_listed_kcal_per_mol": 32.9}
{"isomer": "CC[C@]12OC[C@](O)(C(=O)O)[C@@H]1[C@H](Cn1cncn1)[C@H]2C=O", "delta_h_relative_to_the_lowest_isomer_listed_kcal_per_mol": 40.3}

C17H25N3OS2:

{"isomer": "COc1cccnc1CN[C@H]1C[C@H]2CCS[C@]23CNCS[C@H]3C1", "delta_h_relative_to_the_lowest_isomer_listed_kcal_per_mol": 0.0}
{"isomer": "COc1cccnc1CN[C@H]1C[C@@H]2CCS[C@]23CNCS[C@@H]3C1", "delta_h_relative_to_the_lowest_isomer_listed_kcal_per_mol": 3.0}
{"isomer": "COc1cccnc1CN[C@H]1C[C@@H]2CCS[C@]23CNCS[C@H]3C1", "delta_h_relative_to_the_lowest_isomer_listed_kcal_per_mol": 16.2}